## Computed vibrations (gas phase, harmonic)

### COC(=O)[C@H](F)CCl, C4H6ClFO2

Vibrational wavenumbers, cm⁻¹: 44, 82, 142, 157, 187, 200, 317, 335, 486, 542, 616, 713, 822, 875, 931, 1001, 1070, 1135, 1186, 1218, 1235, 1305, 1325, 1359, 1393, 1467, 1484, 1498, 1506, 1796, 3061, 3071, 3108, 3156, 3177, 3190
Zero-point energy: 64.6 kcal/mol
Entropy at 298.15 K (vibrations below 60 cm^-1 counted as 60): 390.4 J/(mol K)
Rotational constants (GHz): 2.425, 1.172, 1.067

### COC(=O)[C@H](F)C[SiH3], C4H9FO2Si

Vibrational wavenumbers, cm⁻¹: 37, 70, 123, 144, 170, 220, 226, 300, 325, 348, 472, 530, 610, 698, 751, 772, 847, 932, 947, 962, 976, 1008, 1089, 1104, 1173, 1186, 1213, 1227, 1247, 1368, 1407, 1465, 1481, 1497, 1507, 1830, 2258, 2260, 2264, 3044, 3068, 3082, 3102, 3153, 3185
Zero-point energy: 79.6 kcal/mol
Entropy at 298.15 K (vibrations below 60 cm^-1 counted as 60): 410.9 J/(mol K)
Rotational constants (GHz): 1.798, 1.488, 0.912